Vibrations of COC[C@@H](Cl)C(=O)NCC(C)(C)C, C9H18ClNO2, computed (isolated molecules, harmonic)

Frequencies (harmonic, cm-1): 22, 46, 58, 69, 87, 113, 151, 176, 221, 225, 246, 265, 285, 288, 314, 319, 345, 360, 393, 404, 431, 494, 533, 581, 657, 735, 760, 804, 859, 926, 953, 955, 963, 966, 979, 1049, 1057, 1069, 1092, 1128, 1176, 1188, 1227, 1240, 1252, 1255, 1278, 1294, 1297, 1319, 1346, 1391, 1402, 1406, 1415, 1434, 1479, 1480, 1485, 1494, 1496, 1501, 1505, 1514, 1517, 1521, 1528, 1586, 1739, 2999, 3005, 3020, 3025, 3029, 3043, 3050, 3061, 3095, 3100, 3102, 3104, 3109, 3115, 3118, 3128, 3144, 3634
Zero-point energy: 168.7 kcal/mol
Entropy at 298.15 K (vibrations below 60 cm^-1 counted as 60): 527.2 J/(mol K)
Rotational constants (GHz): 0.940, 0.437, 0.390